**Conformers (calculated, gas phase, atoms numbered as in the SMILES, hydrogens last, from a machine-learned potential, ±0.4 kJ/mol)**

CC(C)(C)[C@@]1(Br)CCC[C@H]1CNc1cncnc1

conformer: shape | relative energy (kJ/mol)
1: C1-C2-C5-Br6 70°; C9-C10-C11-N12 54°; C10-C11-N12-C13 -179°; C11-N12-C13-C14 167° | 0.00
2: C1-C2-C5-Br6 72°; C9-C10-C11-N12 -63°; C10-C11-N12-C13 -175°; C11-N12-C13-C14 -17° | 0.12
3: C1-C2-C5-Br6 54°; C9-C10-C11-N12 -167°; C10-C11-N12-C13 -168°; C11-N12-C13-C14 162° | 2.46
4: C1-C2-C5-Br6 -54°; C9-C10-C11-N12 53°; C10-C11-N12-C13 179°; C11-N12-C13-C14 -163° | 3.54

CC(C)(C)[C@@]1(Br)c2ccsc2[C@@H](S)[C@@H]1Cl

1: C1-C2-C5-Br6 -169°; C11-C12-S13-H28 -175° | 0.00
2: C1-C2-C5-Br6 71°; C11-C12-S13-H28 46° | 1.78
3: C1-C2-C5-Br6 -168°; C11-C12-S13-H28 -72° | 7.42

CC(C)(C)[C@@]1(Br)c2ccsc2[C@@H](S)[C@H]1Cl

1: C1-C2-C5-Br6 73°; C11-C12-S13-H28 58° | 0.00
2: C1-C2-C5-Br6 -47°; C11-C12-S13-H28 -94° | 5.05
3: C1-C2-C5-Br6 51°; C11-C12-S13-H28 -171° | 7.08
4: C1-C2-C5-Br6 174°; C11-C12-S13-H28 -55° | 13.00

CC(C)(C)[C@@]1(Br)c2ccsc2[C@H](S)[C@@H]1Cl

1: C1-C2-C5-Br6 -49°; C11-C12-S13-H28 -54° | 0.00
2: C1-C2-C5-Br6 57°; C11-C12-S13-H28 -58° | 10.09
3: C1-C2-C5-Br6 57°; C11-C12-S13-H28 85° | 15.30